## Bond dissociation enthalpy by substituent (computed, isolated molecules, 298.15 K, ±0.5 kcal/mol)

substituent: molecule, product, bond dissociation enthalpy (kcal/mol)
2-furyl: O=C(O)C(C(=O)O)c1ccco1, O=[C]C(C(=O)O)c1ccco1 + [OH], 108.6
propynyl: CC#CC(C(=O)O)C(=O)O, CC#CC([C]=O)C(=O)O + [OH], 108.7
ethyl: CCC(C(=O)O)C(=O)O, CCC([C]=O)C(=O)O + [OH], 108.8
methyl: CC(C(=O)O)C(=O)O, CC([C]=O)C(=O)O + [OH], 108.8
nitro: O=C(O)C(C(=O)O)[N+](=O)[O-], O=[C]C(C(=O)O)[N+](=O)[O-] + [OH], 109.4
H: O=C(O)CC(=O)O, O=[C]CC(=O)O + [OH], 109.6
fluoromethyl: O=C(O)C(CF)C(=O)O, O=[C]C(CF)C(=O)O + [OH], 110.0
dimethylphosphino: CP(C)C(C(=O)O)C(=O)O, CP(C)C([C]=O)C(=O)O + [OH], 110.3